Bond dissociation enthalpy by substituent, calculated (gas phase, 298.15 K, from a machine-learned potential, ±0.02 eV)

{"substituent": "2-thienyl", "molecule": "CCC(C#N)c1cccs1", "product": "CC[C](C#N)c1cccs1 + [H]", "bond_dissociation_enthalpy_ev": 3.396}
{"substituent": "2-furyl", "molecule": "CCC(C#N)c1ccco1", "product": "CC[C](C#N)c1ccco1 + [H]", "bond_dissociation_enthalpy_ev": 3.396}
{"substituent": "propynyl", "molecule": "CC#CC(C#N)CC", "product": "CC#C[C](C#N)CC + [H]", "bond_dissociation_enthalpy_ev": 3.535}
{"substituent": "amino", "molecule": "CCC(N)C#N", "product": "CC[C](N)C#N + [H]", "bond_dissociation_enthalpy_ev": 3.610}
{"substituent": "silyl", "molecule": "CCC([SiH3])C#N", "product": "CC[C]([SiH3])C#N + [H]", "bond_dissociation_enthalpy_ev": 3.895}
{"substituent": "bromo", "molecule": "CCC(Br)C#N", "product": "CC[C](Br)C#N + [H]", "bond_dissociation_enthalpy_ev": 3.900}
{"substituent": "allyl", "molecule": "C=CCC(C#N)CC", "product": "C=CC[C](C#N)CC + [H]", "bond_dissociation_enthalpy_ev": 3.929}

{"substituent": "benzyl", "molecule": "O=C(O)C1CCN(Cc2ccccc2)C1", "product": "O=C(O)C1C[CH]N(Cc2ccccc2)C1 + [H]", "bond_dissociation_enthalpy_ev": 3.960}
{"substituent": "aminomethyl", "molecule": "NCN1CCC(C(=O)O)C1", "product": "NCN1[CH]CC(C(=O)O)C1 + [H]", "bond_dissociation_enthalpy_ev": 3.980}
{"substituent": "H", "molecule": "O=C(O)C1CCNC1", "product": "O=C(O)C1C[CH]NC1 + [H]", "bond_dissociation_enthalpy_ev": 3.987}
{"substituent": "cyclopropyl", "molecule": "O=C(O)C1CCN(C2CC2)C1", "product": "O=C(O)C1C[CH]N(C2CC2)C1 + [H]", "bond_dissociation_enthalpy_ev": 3.991}
{"substituent": "mercapto", "molecule": "O=C(O)C1CCN(S)C1", "product": "O=C(O)C1C[CH]N(S)C1 + [H]", "bond_dissociation_enthalpy_ev": 4.021}
{"substituent": "methoxycarbonyl", "molecule": "COC(=O)N1CCC(C(=O)O)C1", "product": "COC(=O)N1[CH]CC(C(=O)O)C1 + [H]", "bond_dissociation_enthalpy_ev": 4.024}
{"substituent": "acetamido", "molecule": "CC(=O)NN1CCC(C(=O)O)C1", "product": "CC(=O)NN1[CH]CC(C(=O)O)C1 + [H]", "bond_dissociation_enthalpy_ev": 4.068}
{"substituent": "acetoxy", "molecule": "CC(=O)ON1CCC(C(=O)O)C1", "product": "CC(=O)ON1[CH]CC(C(=O)O)C1 + [H]", "bond_dissociation_enthalpy_ev": 4.090}

{"substituent": "isopropenyl", "molecule": "C=C(C)C(Cl)CO", "product": "C=C(C)[C](Cl)CO + [H]", "bond_dissociation_enthalpy_ev": 3.776}
{"substituent": "trimethylsilyl", "molecule": "C[Si](C)(C)C(Cl)CO", "product": "C[Si](C)(C)[C](Cl)CO + [H]", "bond_dissociation_enthalpy_ev": 4.079}
{"substituent": "cyclopropyl", "molecule": "OCC(Cl)C1CC1", "product": "OC[C](Cl)C1CC1 + [H]", "bond_dissociation_enthalpy_ev": 4.176}
{"substituent": "bromo", "molecule": "OCC(Cl)Br", "product": "OC[C](Cl)Br + [H]", "bond_dissociation_enthalpy_ev": 4.224}
{"substituent": "ethyl", "molecule": "CCC(Cl)CO", "product": "CC[C](Cl)CO + [H]", "bond_dissociation_enthalpy_ev": 4.246}
{"substituent": "methoxymethyl", "molecule": "COCC(Cl)CO", "product": "COC[C](Cl)CO + [H]", "bond_dissociation_enthalpy_ev": 4.257}
{"substituent": "propargyl", "molecule": "C#CCC(Cl)CO", "product": "C#CC[C](Cl)CO + [H]", "bond_dissociation_enthalpy_ev": 4.285}
{"substituent": "fluoromethyl", "molecule": "OCC(Cl)CF", "product": "OC[C](Cl)CF + [H]", "bond_dissociation_enthalpy_ev": 4.291}